## Calculated acidities (gas phase, 298.15 K, ±1.9 kJ/mol)

### O=C(S)c1ncno1

ion formed: atom; deprotonation enthalpy (kJ/mol)
O=C([S-])c1ncno1: S; 1350.5

### O=CC(S)c1ccoc1

O=CC([S-])c1ccoc1: S; 1408.4
O=C[C-](S)c1ccoc1: C; 1418.3

### O=CC1(B(O)O)CS1

O=CC1(B([O-])O)CS1: O; 1433.9

### O=CC1(O)CCCCO1

O=CC1([O-])CCCCO1: O; 1488.5

### O=CC1(O)CCOC1

O=CC1([O-])CCOC1: O; 1500.4